Calculated positions (nm), relaxed molecules. Atoms in the order of the SMILES, hydrogens last

atom x y z
O1 0.0770 -0.1291 -0.3009
C2 0.0874 -0.1074 -0.1822
C3 0.0531 -0.2011 -0.0677
C4 0.1106 -0.1320 0.0558
C5 0.1112 0.0172 0.0166
C6 -0.0176 0.0854 0.0490
C7 -0.1255 0.1203 -0.0256
C8 -0.2199 0.1781 0.0657
C9 -0.1618 0.1736 0.1878
O10 -0.0378 0.1172 0.1797
N11 0.1319 0.0096 -0.1264
H12 0.0934 -0.3002 -0.0864
H13 -0.0555 -0.2091 -0.0634
H14 0.0535 -0.1490 0.1466
H15 0.2133 -0.1642 0.0727
H16 0.1930 0.0702 0.0656
H17 -0.1367 0.1063 -0.1317
H18 -0.3172 0.2176 0.0429
H19 -0.1925 0.2053 0.2856
H20 0.1399 0.0916 -0.1841

Bonds of each atom but hydrogen, with their lengths:
O1: C2 0.1211
C2: O1 0.1211, C3 0.1519, N11 0.1371
C3: C2 0.1519, C4 0.1528, H12 0.1086, H13 0.1090
C4: C3 0.1528, C5 0.1543, H14 0.1086, H15 0.1089
C5: C4 0.1543, C6 0.1493, N11 0.1447, H16 0.1091
C6: C5 0.1493, C7 0.1357, O10 0.1360
C7: C6 0.1357, C8 0.1435, H17 0.1076
C8: C7 0.1435, C9 0.1353, H18 0.1075
C9: C8 0.1353, O10 0.1365, H19 0.1073
O10: C6 0.1360, C9 0.1365
N11: C2 0.1371, C5 0.1447, H20 0.1006

Double bond: O1=C2
Aromatic bonds: C6:C7, C6:O10, C7:C8, C8:C9, C9:O10

C5 [C@H]: H16, C6, N11 anticlockwise seen from C4

SMILES: O=C1CC[C@H](c2ccco2)N1

atom x y z
O1 -0.2515 0.1021 -0.1467
C2 -0.1658 0.1855 -0.1376
O3 -0.1300 0.2676 -0.2372
C4 -0.0849 0.2114 -0.0117
C5 -0.0454 0.0796 0.0521
O6 0.0470 0.0210 -0.0373
C7 0.0923 -0.1041 -0.0063
C8 0.1836 -0.1589 -0.0963
C9 0.2353 -0.2853 -0.0732
C10 0.1968 -0.3581 0.0392
C11 0.1061 -0.3027 0.1280
C12 0.0531 -0.1755 0.1064
C13 -0.1650 0.2963 0.0851
F14 -0.2704 0.2308 0.1341
F15 -0.2100 0.4074 0.0267
F16 -0.0891 0.3332 0.1888
H17 -0.1862 0.2459 -0.3127
H18 0.0040 0.2687 -0.0375
H19 -0.1339 0.0167 0.0634
H20 0.0006 0.0964 0.1496
H21 0.2123 -0.1011 -0.1829
H22 0.3060 -0.3274 -0.1434
H23 0.2373 -0.4567 0.0569
H24 0.0751 -0.3582 0.2155
H25 -0.0175 -0.1347 0.1769

Bonds of each atom but hydrogen, with their lengths:
O1: C2 0.1199
C2: O1 0.1199, O3 0.1339, C4 0.1519
O3: C2 0.1339, H17 0.0966
C4: C2 0.1519, C5 0.1517, C13 0.1516, H18 0.1089
C5: C4 0.1517, O6 0.1413, H19 0.1092, H20 0.1091
O6: C5 0.1413, C7 0.1366
C7: O6 0.1366, C8 0.1394, C12 0.1391
C8: C7 0.1394, C9 0.1385, H21 0.1080
C9: C8 0.1385, C10 0.1393, H22 0.1082
C10: C9 0.1393, C11 0.1385, H23 0.1081
C11: C10 0.1385, C12 0.1395, H24 0.1082
C12: C7 0.1391, C11 0.1395, H25 0.1078
C13: C4 0.1516, F14 0.1334, F15 0.1333, F16 0.1337
F14: C13 0.1334
F15: C13 0.1333
F16: C13 0.1337

Double bond: O1=C2
Aromatic bonds: C7:C8, C7:C12, C8:C9, C9:C10, C10:C11, C11:C12

C4 [C@H]: H18, C5, C13 anticlockwise seen from C2

SMILES: O=C(O)[C@H](COc1ccccc1)C(F)(F)F